# Deprotonation enthalpies of NCCBS, calculated (gas phase, 298.15 K, ±1.7 kJ/mol)

ion formed: atom | deprotonation enthalpy (kJ/mol)
- NCCB[S-]: S | 1409